**Bonds broken and formed (calculated, gas phase, 298.15 K, bond dissociation enthalpies in kcal/mol, ±0.5 kcal/mol)**

CN(C)CC=CC(N)=O + [H][H] (hydrogen) -> CN(C)CC=CC=O + N (ammonia)
Broken: C-N in CN(C)CC=CC(N)=O 97.9, H-H in [H][H] (hydrogen) 104.1
Formed: C-H in CN(C)CC=CC=O 90.5, N-H in N (ammonia) 107.2
ΔH = 202.0 - 197.7 = 4.3 kcal/mol

C=Cc1cc(N)on1 + Cl (hydrogen chloride) -> C=Cc1cc(Cl)on1 + N (ammonia)
Broken: C-N in C=Cc1cc(N)on1 112.5, Cl-H in Cl (hydrogen chloride) 103.0
Formed: C-Cl in C=Cc1cc(Cl)on1 99.5, N-H in N (ammonia) 107.2
ΔH = 215.5 - 206.7 = 8.8 kcal/mol

CC(=O)OCC=NCO + O (water) -> OC=NCO + COC(C)=O (methyl acetate)
Broken: C-C in CC(=O)OCC=NCO 88.6, O-H in O (water) 118.6
Formed: C-O in OC=NCO 107.9, C-H in COC(C)=O (methyl acetate) 99.4
ΔH = 207.2 - 207.3 = -0.1 kcal/mol

OCCn1cnnc1O + O (water) -> OO (hydrogen peroxide) + CCn1cnnc1O
Broken: O-C in OCCn1cnnc1O 95.9, O-H in O (water) 118.6
Formed: O-O in OO (hydrogen peroxide) 50.1, C-H in CCn1cnnc1O 102.9
ΔH = 214.5 - 153.0 = 61.5 kcal/mol